Conformers, calculated (isolated molecules, atoms numbered as in the SMILES, hydrogens last, machine-learned potential, ±0.4 kJ/mol)

CN(C)c1cnccc1C(=O)O

conformer: shape | energy above the lowest (kJ/mol)
1: C1-N2-C4-C5 -64°; C8-C9-C10-O11 0°; C9-C10-O12-H22 0° | 0.00
2: C1-N2-C4-C5 42°; C8-C9-C10-O11 8°; C9-C10-O12-H22 -3° | 0.52
3: C1-N2-C4-C5 -12°; C8-C9-C10-O11 152°; C9-C10-O12-H22 175° | 15.72

CN(C)c1cnccc1C(C)(C)C

1: C1-N2-C4-C5 -62°; C8-C9-C10-C11 0° | 0.00
2: C1-N2-C4-C5 -36°; C8-C9-C10-C11 -69° | 14.93

CN(C)c1cnccc1C(F)(F)F

1: C1-N2-C4-C5 -41°; C8-C9-C10-F11 116° | 0.00
2: C1-N2-C4-C5 139°; C8-C9-C10-F11 -103° | 8.97

CN(C)c1cnccc1C(N)=O

1: C1-N2-C4-C5 -106°; C8-C9-C10-N11 -155°; C9-C10-N11-H22 180° | 0.00
2: C1-N2-C4-C5 -67°; C8-C9-C10-N11 -52°; C9-C10-N11-H22 -11° | 21.25